# Calculated reaction energies (isolated molecules, 298.15 K, ±3 kJ/mol)

reaction: type; ΔH (kJ/mol); ΔG (kJ/mol)
N#Cc1cccc(C=CCBr)c1 + O -> N#Cc1cccc(CC(O)CBr)c1: addition of water to the C=C bond; -42.9; 7.6
CCCNCCO + ClCl -> OCCNCCCCl + Cl: chlorination of a saturated carbon; -119.9; -115.1
CS(=O)(=O)c1cc2ccc(Cl)cc2o1 + O[N+](=O)[O-] -> CS(=O)(=O)c1cc2cc([N+](=O)[O-])c(Cl)cc2o1 + O: nitration of the aromatic ring with nitric acid; -91.3; -85.1